# Bond strengths, calculated (isolated molecules, 298.15 K, machine-learned potential, ±2 kJ/mol)

## CN(C)c1cocc1Cc1ccccc1

bond: radicals formed | bond dissociation enthalpy (kJ/mol)
- C-N: [CH3] + C[N]c1cocc1Cc1ccccc1 | 282
- C-H: CN(C)c1cocc1[CH]c1ccccc1 + [H] | 341
- C-C: [CH2]c1cocc1N(C)C + [c]1ccccc1 | 383
- C-H: [CH2]N(C)c1cocc1Cc1ccccc1 + [H] | 386
- C-C: CN(C)c1[c]coc1 + [CH2]c1ccccc1 | 406
- C-N: C[N]C + [c]1cocc1Cc1ccccc1 | 417
- C-H: CN(C)c1cocc1Cc1[c]cccc1 + [H] | 471
- C-H: CN(C)c1cocc1Cc1c[c]ccc1 + [H] | 471
- C-H: CN(C)c1cocc1Cc1cc[c]cc1 + [H] | 472
- C-H: CN(C)c1[c]occ1Cc1ccccc1 + [H] | 497
- C-H: CN(C)c1co[c]c1Cc1ccccc1 + [H] | 499

## N#CCC[SiH2]C(F)F

- C-C: [CH2]C#N + [CH2][SiH2]C(F)F | 333
- C-Si: N#CCC[SiH2] + F[CH]F | 345
- C-Si: [CH2]CC#N + FC(F)[SiH2] | 371
- C-H: N#C[CH]C[SiH2]C(F)F + [H] | 379
- Si-H: N#CCC[SiH]C(F)F + [H] | 392
- C-H: N#CCC[SiH2][C](F)F + [H] | 392
- C-H: N#CC[CH][SiH2]C(F)F + [H] | 411
- C-F: N#CCC[SiH2][CH]F + [F] | 464
- C-C: [C]#N + [CH2]C[SiH2]C(F)F | 493

## NCN1CC(Br)CC1=O

- C-Br: NCN1C[CH]CC1=O + [Br] | 285
- C-N: [NH2] + [CH2]N1CC(Br)CC1=O | 341
- C-H: NCN1[CH]C(Br)CC1=O + [H] | 365
- C-N: [CH2]N + O=C1CC(Br)C[N]1 | 380
- C-H: N[CH]N1CC(Br)CC1=O + [H] | 386
- C-H: NCN1CC(Br)[CH]C1=O + [H] | 393
- C-H: NCN1C[C](Br)CC1=O + [H] | 406
- N-H: [NH]CN1CC(Br)CC1=O + [H] | 422

## CS(=O)(=O)c1cccc(N)c1N

- C-S: [CH3] + Nc1cccc([S](=O)=O)c1N | 304
- N-H: CS(=O)(=O)c1cccc([NH])c1N + [H] | 355
- C-S: C[S](=O)=O + Nc1[c]cccc1N | 363
- N-H: CS(=O)(=O)c1cccc(N)c1[NH] + [H] | 368
- C-H: [CH2]S(=O)(=O)c1cccc(N)c1N + [H] | 437
- C-N: CS(=O)(=O)c1ccc[c]c1N + [NH2] | 438
- C-N: CS(=O)(=O)c1[c]c(N)ccc1 + [NH2] | 458
- C-H: CS(=O)(=O)c1cc[c]c(N)c1N + [H] | 473
- C-H: CS(=O)(=O)c1c[c]cc(N)c1N + [H] | 476
- C-H: CS(=O)(=O)c1[c]ccc(N)c1N + [H] | 482